# Vibrations of COc1ccc([C@@H]2CC[C@H](CC(=O)O)C2=O)cc1, C14H16O4, computed (gas phase, harmonic)

Frequencies (harmonic, cm-1): 28, 40, 49, 60, 93, 104, 112, 150, 174, 199, 225, 252, 268, 308, 327, 363, 412, 427, 467, 502, 518, 540, 567, 591, 598, 643, 647, 661, 690, 735, 775, 789, 820, 847, 851, 866, 882, 923, 941, 962, 986, 993, 1032, 1035, 1076, 1086, 1104, 1126, 1133, 1160, 1182, 1183, 1199, 1213, 1219, 1228, 1233, 1280, 1288, 1305, 1314, 1323, 1337, 1340, 1347, 1359, 1387, 1428, 1455, 1458, 1479, 1494, 1506, 1510, 1518, 1557, 1631, 1668, 1799, 1810, 2997, 3019, 3042, 3058, 3063, 3079, 3086, 3101, 3107, 3133, 3155, 3169, 3184, 3205, 3218, 3771
Zero-point energy: 175.2 kcal/mol
Entropy at 298.15 K (vibrations below 60 cm^-1 counted as 60): 546.6 J/(mol K)
Rotational constants (GHz): 0.975, 0.205, 0.187